Vibrations of C=C[C@H](CCl)OC/C=C/C(F)(F)F, C8H10ClF3O (calculated, gas phase, harmonic)

Harmonic vibrations (cm^-1): 13, 31, 57, 69, 93, 103, 112, 178, 216, 226, 236, 295, 364, 402, 409, 441, 508, 553, 568, 590, 680, 717, 797, 810, 854, 902, 935, 959, 986, 989, 1021, 1049, 1080, 1109, 1152, 1166, 1177, 1186, 1236, 1272, 1282, 1297, 1314, 1326, 1344, 1350, 1378, 1438, 1464, 1477, 1509, 1691, 1746, 2982, 3007, 3018, 3093, 3144, 3158, 3161, 3186, 3221, 3240
Zero-point energy: 450.8 kJ/mol
Entropy at 298.15 K (vibrations below 60 cm^-1 counted as 60): 504.8 J/(mol K)
Rotational constants (GHz): 1.006, 0.283, 0.238